## Enthalpies of homolysis of C1CCC2CCC2C1, calculated (isolated molecules, 298.15 K, ±1.9 kJ/mol)

bond: radicals formed, enthalpy of homolysis (kJ/mol)
- C-H: [CH]1CC2CCCCC12 + [H] (hydrogen atom), 421.2
- C-H: [CH]1CCC2CCC2C1 + [H] (hydrogen atom), 413.5
- C-H: C1CCC2CC[C]2C1 + [H] (hydrogen atom), 410.2
- C-H: [CH]1CCCC2CCC12 + [H] (hydrogen atom), 404.5